Computed dissociation curves of NC[C@@H](O)Cl and water, O, H···O (gas phase, molecules kept rigid in the shapes that they have in contact, zero with the same shapes far apart, ±0.4 kJ/mol):

distance (Å),energy (kJ/mol)
1.38,-16.6
1.58,-44.4
1.78,-50.4
1.98,-47.2
2.18,-40.6
2.48,-30.0
2.78,-21.0
3.28,-10.8
3.78,-5.2
4.78,-1.0
5.78,-0.2
7.78,0.0